**Geometry (computed, gas phase, Å, at the energy minimum)**

**CSCOc1cccc([N+](=O)[O-])c1, C8H9NO3S**

Rotational constants (GHz): 1.155, 0.430, 0.343

22
CSCOc1cccc([N+](=O)[O-])c1 C8H9NO3S
H -1.16 1.37 3.33
O -1.01 -1.32 -0.23
C 0.95 -0.02 0.40
C 1.47 0.89 1.31
H 0.66 -2.19 -1.10
H -1.92 0.31 -3.90
H -2.40 -0.01 -2.23
C -1.87 -0.41 -3.09
S -0.13 -0.65 -2.70
H -2.15 -0.25 1.73
C -0.33 -1.83 -1.36
H 1.58 -0.36 -0.41
H 1.21 2.12 3.04
O 3.31 2.15 1.91
C 0.75 1.41 2.37
C -0.57 0.99 2.52
C -0.37 -0.42 0.57
H -2.33 -1.34 -3.42
H -0.94 -2.66 -1.69
N 2.87 1.32 1.13
C -1.12 0.09 1.63
O 3.50 0.82 0.21

**CSc1cccc(OCC(F)(F)F)c1, C9H9F3OS**

Rotational constants (GHz): 1.304, 0.250, 0.218

23
CSc1cccc(OCC(F)(F)F)c1 C9H9F3OS
H -0.41 1.03 -2.84
C -2.50 0.68 -2.80
C 2.26 0.57 1.43
H -1.33 2.09 -1.75
H 0.26 -3.23 1.88
S 1.62 -1.55 2.96
H 0.91 2.08 -1.28
C 0.09 0.36 -0.28
C 0.24 -0.56 0.76
C 0.25 -2.71 2.84
C 2.10 1.46 0.39
F -2.43 -0.55 -3.31
H -0.52 -1.33 0.87
H 0.40 -3.43 3.64
C -1.21 1.07 -2.11
C 1.32 -0.46 1.62
F -3.54 0.73 -1.99
F -2.72 1.52 -3.82
H -0.71 -2.21 2.98
O -1.02 0.16 -1.06
C 1.01 1.37 -0.48
H 3.10 0.65 2.10
H 2.82 2.25 0.25

**CSc1cccc(OCC=O)c1, C9H10O2S**

Rotational constants (GHz): 0.996, 0.665, 0.417

22
CSc1cccc(OCC=O)c1 C9H10O2S
H 2.83 -0.22 2.29
C -2.47 0.83 -0.26
H 0.56 -1.18 -2.54
H 1.28 -2.28 1.35
C -1.39 0.70 1.90
C -0.13 0.25 -0.12
H 0.37 -0.36 -4.10
C 0.36 -0.22 -3.02
H -3.44 1.21 1.61
H 2.40 0.50 0.73
H -3.35 1.01 -0.85
C -1.27 0.48 -0.88
C 2.09 -0.22 1.49
C -0.20 0.36 1.27
H 0.80 -0.01 -0.60
O 2.78 -1.98 0.02
H 1.11 0.51 -2.76
S -1.30 0.36 -2.63
C -2.52 0.94 1.13
C 2.04 -1.61 0.90
O 0.87 0.14 2.10
H -1.41 0.78 2.98